Bond dissociation enthalpies, computed (isolated molecules, 298.15 K, from a machine-learned potential, ±2 kJ/mol)

FC(F)(F)OC1C=CCCC1c1ccncc1

{"bond": "C-O", "radicals_formed": "[O]C(F)(F)F + [CH]1C=CCCC1c1ccncc1", "bond_dissociation_enthalpy_kj_per_mol": 351.3}
{"bond": "C-H", "radicals_formed": "FC(F)(F)OC1C=C[CH]CC1c1ccncc1 + [H]", "bond_dissociation_enthalpy_kj_per_mol": 353.0}
{"bond": "C-H", "radicals_formed": "FC(F)(F)O[C]1C=CCCC1c1ccncc1 + [H]", "bond_dissociation_enthalpy_kj_per_mol": 356.1}
{"bond": "C-H", "radicals_formed": "FC(F)(F)OC1C=CCC[C]1c1ccncc1 + [H]", "bond_dissociation_enthalpy_kj_per_mol": 375.2}
{"bond": "C-H", "radicals_formed": "FC(F)(F)OC1C=CC[CH]C1c1ccncc1 + [H]", "bond_dissociation_enthalpy_kj_per_mol": 413.1}
{"bond": "C-C", "radicals_formed": "FC(F)(F)OC1[CH]CCC=C1 + [c]1ccncc1", "bond_dissociation_enthalpy_kj_per_mol": 426.8}
{"bond": "C-O", "radicals_formed": "F[C](F)F + [O]C1C=CCCC1c1ccncc1", "bond_dissociation_enthalpy_kj_per_mol": 437.8}
{"bond": "C-H", "radicals_formed": "FC(F)(F)OC1C=CCCC1c1c[c]ncc1 + [H]", "bond_dissociation_enthalpy_kj_per_mol": 449.2}
{"bond": "C-H", "radicals_formed": "FC(F)(F)OC1C=[C]CCC1c1ccncc1 + [H]", "bond_dissociation_enthalpy_kj_per_mol": 460.2}
{"bond": "C-H", "radicals_formed": "FC(F)(F)OC1[C]=CCCC1c1ccncc1 + [H]", "bond_dissociation_enthalpy_kj_per_mol": 467.5}
{"bond": "C-H", "radicals_formed": "FC(F)(F)OC1C=CCCC1c1[c]cncc1 + [H]", "bond_dissociation_enthalpy_kj_per_mol": 470.4}
{"bond": "C-F", "radicals_formed": "[F] + F[C](F)OC1C=CCCC1c1ccncc1", "bond_dissociation_enthalpy_kj_per_mol": 536.1}

FC(F)(F)OC1CC=CCC1

{"bond": "C-H", "radicals_formed": "FC(F)(F)OC1C[CH]C=CC1 + [H]", "bond_dissociation_enthalpy_kj_per_mol": 352.5}
{"bond": "C-H", "radicals_formed": "FC(F)(F)OC1[CH]C=CCC1 + [H]", "bond_dissociation_enthalpy_kj_per_mol": 358.2}
{"bond": "C-H", "radicals_formed": "FC(F)(F)O[C]1CC=CCC1 + [H]", "bond_dissociation_enthalpy_kj_per_mol": 414.4}
{"bond": "C-H", "radicals_formed": "FC(F)(F)OC1[CH]CC=CC1 + [H]", "bond_dissociation_enthalpy_kj_per_mol": 420.0}
{"bond": "C-O", "radicals_formed": "[O]C(F)(F)F + [CH]1CC=CCC1", "bond_dissociation_enthalpy_kj_per_mol": 421.3}
{"bond": "C-O", "radicals_formed": "F[C](F)F + [O]C1CC=CCC1", "bond_dissociation_enthalpy_kj_per_mol": 442.9}
{"bond": "C-H", "radicals_formed": "FC(F)(F)OC1C[C]=CCC1 + [H]", "bond_dissociation_enthalpy_kj_per_mol": 461.1}
{"bond": "C-H", "radicals_formed": "FC(F)(F)OC1CC=[C]CC1 + [H]", "bond_dissociation_enthalpy_kj_per_mol": 461.4}
{"bond": "C-F", "radicals_formed": "[F] + F[C](F)OC1CC=CCC1", "bond_dissociation_enthalpy_kj_per_mol": 535.1}

FC(F)(F)c1ccc(C2CC=CCC2)cc1

{"bond": "C-H", "radicals_formed": "FC(F)(F)c1ccc(C2C[CH]C=CC2)cc1 + [H]", "bond_dissociation_enthalpy_kj_per_mol": 351.1}
{"bond": "C-H", "radicals_formed": "FC(F)(F)c1ccc(C2[CH]C=CCC2)cc1 + [H]", "bond_dissociation_enthalpy_kj_per_mol": 351.5}
{"bond": "C-H", "radicals_formed": "FC(F)(F)c1ccc([C]2CC=CCC2)cc1 + [H]", "bond_dissociation_enthalpy_kj_per_mol": 366.7}
{"bond": "C-H", "radicals_formed": "FC(F)(F)c1ccc(C2[CH]CC=CC2)cc1 + [H]", "bond_dissociation_enthalpy_kj_per_mol": 413.4}
{"bond": "C-C", "radicals_formed": "FC(F)(F)c1cc[c]cc1 + [CH]1CC=CCC1", "bond_dissociation_enthalpy_kj_per_mol": 429.7}
{"bond": "C-H", "radicals_formed": "FC(F)(F)c1ccc(C2C[C]=CCC2)cc1 + [H]", "bond_dissociation_enthalpy_kj_per_mol": 458.0}
{"bond": "C-H", "radicals_formed": "FC(F)(F)c1ccc(C2CC=[C]CC2)cc1 + [H]", "bond_dissociation_enthalpy_kj_per_mol": 459.2}
{"bond": "C-C", "radicals_formed": "F[C](F)F + [c]1ccc(C2CC=CCC2)cc1", "bond_dissociation_enthalpy_kj_per_mol": 465.2}
{"bond": "C-H", "radicals_formed": "FC(F)(F)c1c[c]c(C2CC=CCC2)cc1 + [H]", "bond_dissociation_enthalpy_kj_per_mol": 470.9}
{"bond": "C-H", "radicals_formed": "FC(F)(F)c1[c]cc(C2CC=CCC2)cc1 + [H]", "bond_dissociation_enthalpy_kj_per_mol": 476.4}
{"bond": "C-F", "radicals_formed": "[F] + F[C](F)c1ccc(C2CC=CCC2)cc1", "bond_dissociation_enthalpy_kj_per_mol": 500.6}

FC(F)C1C=CCCC1

{"bond": "C-C", "radicals_formed": "F[CH]F + [CH]1C=CCCC1", "bond_dissociation_enthalpy_kj_per_mol": 334.8}
{"bond": "C-H", "radicals_formed": "FC(F)[C]1C=CCCC1 + [H]", "bond_dissociation_enthalpy_kj_per_mol": 350.0}
{"bond": "C-H", "radicals_formed": "FC(F)C1C=C[CH]CC1 + [H]", "bond_dissociation_enthalpy_kj_per_mol": 352.0}
{"bond": "C-H", "radicals_formed": "FC(F)C1C=CC[CH]C1 + [H]", "bond_dissociation_enthalpy_kj_per_mol": 413.6}
{"bond": "C-H", "radicals_formed": "FC(F)C1[CH]CCC=C1 + [H]", "bond_dissociation_enthalpy_kj_per_mol": 415.3}
{"bond": "C-H", "radicals_formed": "F[C](F)C1C=CCCC1 + [H]", "bond_dissociation_enthalpy_kj_per_mol": 426.3}
{"bond": "C-H", "radicals_formed": "FC(F)C1C=[C]CCC1 + [H]", "bond_dissociation_enthalpy_kj_per_mol": 458.0}
{"bond": "C-H", "radicals_formed": "FC(F)C1[C]=CCCC1 + [H]", "bond_dissociation_enthalpy_kj_per_mol": 462.6}
{"bond": "C-F", "radicals_formed": "[F] + F[CH]C1C=CCCC1", "bond_dissociation_enthalpy_kj_per_mol": 510.1}

FC(F)C1C=CCCC1C(F)(F)F

{"bond": "C-C", "radicals_formed": "F[CH]F + FC(F)(F)C1[CH]C=CCC1", "bond_dissociation_enthalpy_kj_per_mol": 324.7}
{"bond": "C-H", "radicals_formed": "FC(F)[C]1C=CCCC1C(F)(F)F + [H]", "bond_dissociation_enthalpy_kj_per_mol": 351.9}
{"bond": "C-H", "radicals_formed": "FC(F)C1C=C[CH]CC1C(F)(F)F + [H]", "bond_dissociation_enthalpy_kj_per_mol": 354.2}
{"bond": "C-C", "radicals_formed": "FC(F)C1[CH]CCC=C1 + F[C](F)F", "bond_dissociation_enthalpy_kj_per_mol": 409.0}
{"bond": "C-H", "radicals_formed": "FC(F)C1C=CCC[C]1C(F)(F)F + [H]", "bond_dissociation_enthalpy_kj_per_mol": 413.1}
{"bond": "C-H", "radicals_formed": "FC(F)C1C=CC[CH]C1C(F)(F)F + [H]", "bond_dissociation_enthalpy_kj_per_mol": 416.9}
{"bond": "C-H", "radicals_formed": "F[C](F)C1C=CCCC1C(F)(F)F + [H]", "bond_dissociation_enthalpy_kj_per_mol": 425.0}
{"bond": "C-H", "radicals_formed": "FC(F)C1C=[C]CCC1C(F)(F)F + [H]", "bond_dissociation_enthalpy_kj_per_mol": 461.0}
{"bond": "C-H", "radicals_formed": "FC(F)C1[C]=CCCC1C(F)(F)F + [H]", "bond_dissociation_enthalpy_kj_per_mol": 463.3}
{"bond": "C-F", "radicals_formed": "[F] + F[CH]C1C=CCCC1C(F)(F)F", "bond_dissociation_enthalpy_kj_per_mol": 505.7}
{"bond": "C-F", "radicals_formed": "F[C](F)C1CCC=CC1C(F)F + [F]", "bond_dissociation_enthalpy_kj_per_mol": 528.5}

FC(F)C1CCC=CC1Cc1ccccc1

{"bond": "C-C", "radicals_formed": "FC(F)C1[CH]C=CCC1 + [CH2]c1ccccc1", "bond_dissociation_enthalpy_kj_per_mol": 256.4}
{"bond": "C-H", "radicals_formed": "FC(F)C1CCC=C[C]1Cc1ccccc1 + [H]", "bond_dissociation_enthalpy_kj_per_mol": 346.0}
{"bond": "C-H", "radicals_formed": "FC(F)C1C[CH]C=CC1Cc1ccccc1 + [H]", "bond_dissociation_enthalpy_kj_per_mol": 349.7}
{"bond": "C-H", "radicals_formed": "FC(F)C1CCC=CC1[CH]c1ccccc1 + [H]", "bond_dissociation_enthalpy_kj_per_mol": 366.0}
{"bond": "C-C", "radicals_formed": "F[CH]F + [CH]1CCC=CC1Cc1ccccc1", "bond_dissociation_enthalpy_kj_per_mol": 395.2}
{"bond": "C-H", "radicals_formed": "FC(F)[C]1CCC=CC1Cc1ccccc1 + [H]", "bond_dissociation_enthalpy_kj_per_mol": 410.2}
{"bond": "C-H", "radicals_formed": "FC(F)C1[CH]CC=CC1Cc1ccccc1 + [H]", "bond_dissociation_enthalpy_kj_per_mol": 413.3}
{"bond": "C-H", "radicals_formed": "F[C](F)C1CCC=CC1Cc1ccccc1 + [H]", "bond_dissociation_enthalpy_kj_per_mol": 420.5}
{"bond": "C-C", "radicals_formed": "[CH2]C1C=CCCC1C(F)F + [c]1ccccc1", "bond_dissociation_enthalpy_kj_per_mol": 432.5}
{"bond": "C-H", "radicals_formed": "FC(F)C1CC[C]=CC1Cc1ccccc1 + [H]", "bond_dissociation_enthalpy_kj_per_mol": 457.4}
{"bond": "C-H", "radicals_formed": "FC(F)C1CCC=[C]C1Cc1ccccc1 + [H]", "bond_dissociation_enthalpy_kj_per_mol": 458.6}
{"bond": "C-H", "radicals_formed": "FC(F)C1CCC=CC1Cc1[c]cccc1 + [H]", "bond_dissociation_enthalpy_kj_per_mol": 470.2}
{"bond": "C-H", "radicals_formed": "FC(F)C1CCC=CC1Cc1c[c]ccc1 + [H]", "bond_dissociation_enthalpy_kj_per_mol": 471.1}
{"bond": "C-H", "radicals_formed": "FC(F)C1CCC=CC1Cc1cc[c]cc1 + [H]", "bond_dissociation_enthalpy_kj_per_mol": 472.6}
{"bond": "C-F", "radicals_formed": "[F] + F[CH]C1CCC=CC1Cc1ccccc1", "bond_dissociation_enthalpy_kj_per_mol": 508.1}

FC1C=CCCC1

{"bond": "C-H", "radicals_formed": "F[C]1C=CCCC1 + [H]", "bond_dissociation_enthalpy_kj_per_mol": 351.1}
{"bond": "C-H", "radicals_formed": "FC1C=C[CH]CC1 + [H]", "bond_dissociation_enthalpy_kj_per_mol": 352.4}
{"bond": "C-H", "radicals_formed": "FC1C=CC[CH]C1 + [H]", "bond_dissociation_enthalpy_kj_per_mol": 413.2}
{"bond": "C-F", "radicals_formed": "[F] + [CH]1C=CCCC1", "bond_dissociation_enthalpy_kj_per_mol": 414.3}
{"bond": "C-H", "radicals_formed": "FC1[CH]CCC=C1 + [H]", "bond_dissociation_enthalpy_kj_per_mol": 417.9}
{"bond": "C-H", "radicals_formed": "FC1C=[C]CCC1 + [H]", "bond_dissociation_enthalpy_kj_per_mol": 456.7}
{"bond": "C-H", "radicals_formed": "FC1[C]=CCCC1 + [H]", "bond_dissociation_enthalpy_kj_per_mol": 464.0}

FC1C=CCCC1Oc1ccccc1

{"bond": "C-O", "radicals_formed": "FC1[CH]CCC=C1 + [O]c1ccccc1", "bond_dissociation_enthalpy_kj_per_mol": 282.1}
{"bond": "C-H", "radicals_formed": "FC1C=C[CH]CC1Oc1ccccc1 + [H]", "bond_dissociation_enthalpy_kj_per_mol": 353.9}
{"bond": "C-H", "radicals_formed": "F[C]1C=CCCC1Oc1ccccc1 + [H]", "bond_dissociation_enthalpy_kj_per_mol": 356.3}
{"bond": "C-H", "radicals_formed": "FC1C=CCC[C]1Oc1ccccc1 + [H]", "bond_dissociation_enthalpy_kj_per_mol": 401.5}
{"bond": "C-F", "radicals_formed": "[F] + [CH]1C=CCCC1Oc1ccccc1", "bond_dissociation_enthalpy_kj_per_mol": 411.3}
{"bond": "C-H", "radicals_formed": "FC1C=CC[CH]C1Oc1ccccc1 + [H]", "bond_dissociation_enthalpy_kj_per_mol": 415.9}
{"bond": "C-O", "radicals_formed": "[O]C1CCC=CC1F + [c]1ccccc1", "bond_dissociation_enthalpy_kj_per_mol": 427.6}
{"bond": "C-H", "radicals_formed": "FC1C=[C]CCC1Oc1ccccc1 + [H]", "bond_dissociation_enthalpy_kj_per_mol": 458.1}
{"bond": "C-H", "radicals_formed": "FC1[C]=CCCC1Oc1ccccc1 + [H]", "bond_dissociation_enthalpy_kj_per_mol": 464.3}
{"bond": "C-H", "radicals_formed": "FC1C=CCCC1Oc1[c]cccc1 + [H]", "bond_dissociation_enthalpy_kj_per_mol": 468.4}
{"bond": "C-H", "radicals_formed": "FC1C=CCCC1Oc1c[c]ccc1 + [H]", "bond_dissociation_enthalpy_kj_per_mol": 470.7}
{"bond": "C-H", "radicals_formed": "FC1C=CCCC1Oc1cc[c]cc1 + [H]", "bond_dissociation_enthalpy_kj_per_mol": 475.9}